Conformers of CCN(C(=O)N[C@@H]1CCC[C@@H]1CCO)c1ccnc(Cl)n1 (calculated, isolated molecules, atoms numbered as in the SMILES, hydrogens last, from a machine-learned potential, ±0.4 kJ/mol)

conformer,shape,relative energy (kJ/mol)
1,C1-C2-N3-C4 -90°; C2-N3-C4-O5 7°; N3-C4-N6-C7 -175°; C4-N6-C7-C8 -151°; C10-C11-C12-C13 61°; hydrogen bond N6-H···N21 1.83 Å,0.0
2,C1-C2-N3-C4 -89°; C2-N3-C4-O5 1°; N3-C4-N6-C7 179°; C4-N6-C7-C8 -84°; C10-C11-C12-C13 -178°; hydrogen bond N6-H···N21 1.82 Å,1.4
3,C1-C2-N3-C4 88°; C2-N3-C4-O5 -4°; N3-C4-N6-C7 175°; C4-N6-C7-C8 -77°; C10-C11-C12-C13 66°; hydrogen bond N6-H···N21 1.82 Å,3.3
4,C1-C2-N3-C4 87°; C2-N3-C4-O5 -3°; N3-C4-N6-C7 175°; C4-N6-C7-C8 -77°; C10-C11-C12-C13 77°; hydrogen bond N6-H···N21 1.83 Å,4.8
5,C1-C2-N3-C4 92°; C2-N3-C4-O5 169°; N3-C4-N6-C7 -170°; C4-N6-C7-C8 -76°; C10-C11-C12-C13 -179°,14.0